## Computed heats of reaction (isolated molecules, 298.15 K, ±0.7 kcal/mol)

reaction: type; ΔH (kcal/mol)
CC(=O)Cc1cc(CCO)[nH]n1 ⇌ CC(=O)Cc1cc(CC=O)[nH]n1 + [H][H]: loss of hydrogen from the alcohol; 18.8
CC(=O)Cc1cc(CCO)[nH]n1 + [H][H] ⇌ CC(O)Cc1cc(CCO)[nH]n1: hydrogenation of the C=O bond; -15.0
CC(=O)Cc1cc(CF)n[nH]1 + ClCl ⇌ CC(=O)Cc1cc(C(F)Cl)n[nH]1 + Cl: chlorination of a saturated carbon; -30.4
CC(=O)Cc1cc(CF)n[nH]1 + [H][H] ⇌ CC(O)Cc1cc(CF)n[nH]1: hydrogenation of the C=O bond; -15.5
CC(=O)Cc1cc(N(C)C)n[nH]1 + [H][H] ⇌ CC(O)Cc1cc(N(C)C)n[nH]1: hydrogenation of the C=O bond; -15.2
CC(=O)Cc1cc(N(C)C)n[nH]1 + ClCl ⇌ CC(=O)C(Cl)c1cc(N(C)C)n[nH]1 + Cl: chlorination of a saturated carbon; -25.8
CC(=O)Cc1cc(Oc2ccccc2)[nH]n1 + O ⇌ CC(O)(O)Cc1cc(Oc2ccccc2)[nH]n1: hydration of the carbonyl group; -8.0
CC(=O)Cc1cc(Oc2ccccc2)[nH]n1 + ClCl ⇌ CC(=O)Cc1cc(Oc2cccc(Cl)c2)[nH]n1 + Cl: chlorination of the aromatic ring; -28.8